**Acidities, calculated (gas phase, 298.15 K, ±0.5 kcal/mol)**

**C#Cc1ccccc1S**

ion formed	atom	deprotonation enthalpy (kcal/mol)
C#Cc1ccccc1[S-]	S	338.1
[C-]#Cc1ccccc1S	C	362.4

**CSCC(C)CC(C)=O**

ion formed	atom	deprotonation enthalpy (kcal/mol)
[CH2-]C(=O)CC(C)CSC	C	362.1

**O=CCOC(=O)CBr**

ion formed	atom	deprotonation enthalpy (kcal/mol)
O=C[CH-]OC(=O)CBr	C	346.7
O=CCOC(=O)[CH-]Br	C	350.9

**Nc1ncc(Cl)cn1**

ion formed	atom	deprotonation enthalpy (kcal/mol)
[NH-]c1ncc(Cl)cn1	N	355.7

**CC(=O)C(C)(C)CN**

ion formed	atom	deprotonation enthalpy (kcal/mol)
[CH2-]C(=O)C(C)(C)CN	C	364.4
CC(=O)C(C)(C)C[NH-]	N	386.4

**N#CCC=NCO**

ion formed	atom	deprotonation enthalpy (kcal/mol)
N#C[CH-]C=NCO	C	339.3
N#CCC=NC[O-]	O	357.3